Computed bonds broken and formed (gas phase, 298.15 K, bond dissociation enthalpies in kcal/mol, ±0.6 kcal/mol)

C#CCCOC(=S)CNC(C)=O + C → CCCOC(=S)CNC(C)=O + C#C
Broken: C-C in C#CCCOC(=S)CNC(C)=O 125.2, C-H in C 104.7
Formed: C-C in CCCOC(=S)CNC(C)=O 91.3, C-H in C#C 133.2
ΔH = 229.9 - 224.5 = 5.4 kcal/mol